**Conformers (computed, isolated molecules, atoms numbered as in the SMILES, hydrogens last, ±0.1 kcal/mol)**

C=C[C@H](N)C(=O)NCC

conformer: shape | relative energy (kcal/mol)
- 1: C1-C2-C3-N4 -10°; C2-C3-N4-H14 -41°; C2-C3-C5-O6 -42°; C3-C5-N7-C8 175°; C5-N7-C8-C9 -80° | 0.00
- 2: C1-C2-C3-N4 6°; C2-C3-N4-H14 50°; C2-C3-C5-O6 -75°; C3-C5-N7-C8 -173°; C5-N7-C8-C9 82° | 0.05
- 3: C1-C2-C3-N4 -11°; C2-C3-N4-H14 78°; C2-C3-C5-O6 -39°; C3-C5-N7-C8 178°; C5-N7-C8-C9 84°; hydrogen bond N7-H···N4 2.14 Å | 0.10
- 4: C1-C2-C3-N4 5°; C2-C3-N4-H14 49°; C2-C3-C5-O6 -77°; C3-C5-N7-C8 -177°; C5-N7-C8-C9 -86° | 0.30
- 5: C1-C2-C3-N4 -10°; C2-C3-N4-H14 76°; C2-C3-C5-O6 -41°; C3-C5-N7-C8 177°; C5-N7-C8-C9 159° | 0.53

C=C[C@H](N)C(=O)NCC(C)(C)C

- 1: C1-C2-C3-N4 7°; C2-C3-N4-H17 167°; C2-C3-C5-O6 -77°; C3-C5-N7-C8 -173°; C5-N7-C8-C9 98° | 0.00
- 2: C1-C2-C3-N4 -11°; C2-C3-N4-H17 -40°; C2-C3-C5-O6 -40°; C3-C5-N7-C8 178°; C5-N7-C8-C9 104°; hydrogen bond N7-H···N4 2.12 Å | 0.25
- 3: C1-C2-C3-N4 6°; C2-C3-N4-H17 48°; C2-C3-C5-O6 -76°; C3-C5-N7-C8 -176°; C5-N7-C8-C9 -104° | 0.50
- 4: C1-C2-C3-N4 -130°; C2-C3-N4-H17 166°; C2-C3-C5-O6 -84°; C3-C5-N7-C8 -178°; C5-N7-C8-C9 -103° | 1.00
- 5: C1-C2-C3-N4 -130°; C2-C3-N4-H17 83°; C2-C3-C5-O6 150°; C3-C5-N7-C8 -179°; C5-N7-C8-C9 -102° | 1.08